Enthalpies of isomers, computed (isolated molecules, 298.15 K)

**C15H18BrN5O3 (±4 kJ/mol)**

isomer	relative enthalpy (kJ/mol)
CCOc1cccc(Br)c1C(NC(C)=O)(NC(C)=O)c1nc[nH]n1	0.0
COc1ccc([C@H](CN)NCBr)c(C)c1C(=O)c1cnnnc1O	225.7

**C8H14O2 (±1.9 kJ/mol)**

isomer	relative enthalpy (kJ/mol)
CC[C@H]1CCC(=O)[C@@H](O)C1	0.0
CC(=O)C[C@H]1CC[C@@H](O)C1	18.6
CC(=O)O[C@H](C)C1CCC1	48.9
CC(C)OC(=O)CC1CC1	61.8
CC(=O)OCCCC1CC1	74.1
CO[C@H]1C[C@@H]2CCO[C@@H]2C1	95.9
C=CCC(O)(O)C1CCC1	127.8
CC[C@H](CC=O)C[C@H]1CO1	163.8

**C8H10F3NO2 (±1 kJ/mol)**

isomer	relative enthalpy (kJ/mol)
O=C(O)[C@]12C[C@H](C(F)(F)F)[C@H]1CCN2	0.0
O=C(O)[C@]12C[C@@H](C(F)(F)F)[C@H]1CCN2	2.8
O=C(O)[C@]12C[C@@H](C(F)(F)F)[C@@H]1CCN2	114.2
O=C(O)[C@]12C[C@H](C(F)(F)F)[C@@H]1CCN2	142.7

**C7H11F2NO2 (±0.9 kJ/mol)**

isomer	relative enthalpy (kJ/mol)
C[C@H]1[C@H](C(=O)O)NC[C@@H]1C(F)F	0.0
C[C@H]1[C@@H](C(=O)O)NC[C@@H]1C(F)F	3.7
C[C@H]1[C@H](C(=O)O)NC[C@H]1C(F)F	4.9
C[C@@H]1[C@H](C(=O)O)NC[C@@H]1C(F)F	7.5